Distorted molecules: computed positions (Å) and forces (eV/Å, ±0.009); atoms in the order of the SMILES, hydrogens last

CC(C)[C@@H](Cl)CCOC(F)(F)F:

Energy above the relaxed shape: 10.223 eV

24
positions, forces
C 0.345 -2.390 -1.405 1.628 2.357 -8.429
C -0.394 -1.709 -0.545 -11.409 3.200 8.074
C -0.988 -2.696 0.656 -2.091 -2.227 -6.808
C -0.053 -0.540 0.347 2.051 2.882 -4.901
Cl 1.484 -0.864 1.098 0.535 -0.002 1.297
C 0.340 0.794 -0.772 2.749 -6.117 1.936
C 0.929 1.935 -0.023 -7.378 1.848 -3.611
O -0.478 2.494 0.841 2.566 -9.836 -9.850
C -0.269 3.671 1.225 6.758 -9.147 1.676
F -1.199 3.729 1.884 -15.292 7.716 9.497
F 0.617 3.299 2.196 5.988 3.486 2.294
F -0.042 4.474 0.385 2.550 7.177 -4.704
H 1.133 -2.678 -0.904 4.844 -1.604 1.771
H 0.592 -1.488 -2.281 0.080 -3.112 1.742
H -0.120 -3.231 -1.841 -0.649 -0.649 -0.657
H -1.494 -1.259 -0.927 2.630 -1.277 0.123
H -1.579 -2.160 1.275 -2.006 1.562 1.853
H -0.216 -3.105 1.163 2.403 -1.653 1.532
H -1.709 -3.589 0.068 2.176 2.365 1.930
H -0.875 -0.180 0.942 0.216 -0.242 0.611
H -0.416 0.806 -1.509 -1.292 1.307 -0.209
H 1.158 0.181 -1.408 -1.059 1.764 1.546
H 1.557 1.773 0.754 2.398 -0.187 1.521
H 0.884 2.649 -0.894 1.603 0.385 1.767

C=C[C@@H](Cc1ccccc1)C[C@H](S)C=C:

Energy above the relaxed shape: 3.083 eV

33
positions, forces
C 0.881 2.957 -2.369 0.909 -12.084 2.688
C 0.419 1.985 -1.366 -0.474 7.181 -1.406
C 0.606 0.574 -1.281 3.443 -2.656 -1.628
C 1.597 0.222 -0.143 -1.082 -0.999 2.754
C 0.974 0.477 1.262 2.991 6.072 -1.883
C 0.203 -0.290 1.992 -2.330 -7.876 1.225
C -0.368 -0.075 3.253 1.971 3.992 -1.766
C -0.174 1.248 3.742 -3.007 -2.647 2.229
C 0.518 2.144 3.054 4.016 3.051 -3.304
C 1.184 1.815 1.800 -1.503 -1.536 1.295
C -0.679 -0.217 -1.325 0.286 0.317 1.472
C -0.547 -1.727 -1.395 0.698 0.004 0.274
S 0.400 -2.177 -2.866 0.078 -1.168 -0.772
C -1.860 -2.321 -1.395 -2.332 -3.739 2.582
C -2.276 -3.291 -0.440 0.723 3.494 -4.444
H 0.678 3.878 -2.363 -1.521 6.967 0.238
H 1.535 2.467 -3.114 -0.527 0.823 0.116
H -0.167 2.485 -0.494 0.798 -1.041 -1.505
H 1.245 0.204 -2.158 -0.978 0.777 0.497
H 1.834 -0.843 -0.056 -0.034 -0.089 -0.904
H 2.564 0.742 -0.186 -0.527 0.119 -0.327
H 0.118 -1.470 1.627 -0.020 2.990 0.674
H -0.968 -0.740 3.748 -1.142 -1.678 0.977
H -0.732 1.537 4.657 0.728 -0.164 -0.547
H 0.784 3.173 3.414 -0.770 -1.096 -0.048
H 1.819 2.528 1.273 -0.265 -0.116 0.245
H -1.229 0.159 -2.165 -0.539 -0.020 -0.518
H -1.240 0.017 -0.406 -0.092 -0.088 -0.294
H -0.032 -2.192 -0.562 0.365 0.546 0.377
H 0.132 -3.546 -2.892 0.138 1.308 0.216
H -2.529 -2.104 -2.189 -0.549 0.465 -0.614
H -1.530 -3.599 0.206 0.858 -0.834 1.652
H -3.220 -3.761 -0.611 -0.308 -0.275 0.453